## Calculated deprotonation enthalpies (isolated molecules, 298.15 K, ±2 kJ/mol)

### C=COC(C=C)CC(=O)O

ion formed,atom,deprotonation enthalpy (kJ/mol)
C=COC(C=C)CC(=O)[O-],O,1416.9
C=COC(C=C)[CH-]C(=O)O,C,1497.5

### C=COC(C=C)CC(C)=O

ion formed,atom,deprotonation enthalpy (kJ/mol)
C=COC(C=C)[CH-]C(C)=O,C,1475.7
C=COC(C=C)CC([CH2-])=O,C,1502.8

### C=COC(C=C)NC(C)=O

ion formed,atom,deprotonation enthalpy (kJ/mol)
C=COC(C=C)[N-]C(C)=O,N,1463.0
C=COC(C=C)NC([CH2-])=O,C,1542.5

### C=COC(C=C)OC(C)=O

ion formed,atom,deprotonation enthalpy (kJ/mol)
C=COC(C=C)OC([CH2-])=O,C,1512.6